# Enthalpies of homolysis of CC(=O)Nc1cc(CO)on1, calculated (isolated molecules, 298.15 K, ±0.5 kcal/mol)

bond: radicals formed, enthalpy of homolysis (kcal/mol)
- C-C: [CH3] + O=[C]Nc1cc(CO)on1, 89.8
- C-N: C[C]=O + [NH]c1cc(CO)on1, 87.0
- C-N: CC([NH])=O + OCc1c[c]no1, 116.0
- C-C: CC(=O)Nc1c[c]on1 + [CH2]O, 106.6
- C-O: [CH2]c1cc(NC(C)=O)no1 + [OH], 79.7
- C-H: [CH2]C(=O)Nc1cc(CO)on1 + [H], 98.1
- N-H: CC(=O)[N]c1cc(CO)on1 + [H], 102.7
- C-H: CC(=O)Nc1[c]c(CO)on1 + [H], 122.3
- C-H: CC(=O)Nc1cc([CH]O)on1 + [H], 81.4
- O-H: CC(=O)Nc1cc(C[O])on1 + [H], 106.3